Deprotonation enthalpies (calculated, isolated molecules, 298.15 K, from a machine-learned potential, ±0.5 kcal/mol)

**CC(=O)COC(=O)C(N)C(C)C**

ion formed: atom; deprotonation enthalpy (kcal/mol)
[CH2-]C(=O)COC(=O)C(N)C(C)C: C; 358.2
CC(=O)[CH-]OC(=O)C(N)C(C)C: C; 358.2
CC(=O)COC(=O)[C-](N)C(C)C: C; 362.3
CC(=O)COC(=O)C([NH-])C(C)C: N; 375.7

**CC(=O)COC(=O)C(N)C(N)=O**

CC(=O)[CH-]OC(=O)C(N)C(N)=O: C; 342.9
[CH2-]C(=O)COC(=O)C(N)C(N)=O: C; 344.3
CC(=O)COC(=O)[C-](N)C(N)=O: C; 344.4
CC(=O)COC(=O)C(N)C([NH-])=O: N; 346.6
CC(=O)COC(=O)C([NH-])C(N)=O: N; 369.0

**CC(=O)COC(=O)C(N)C=O**

CC(=O)COC(=O)[C-](N)C=O: C; 331.9
CC(=O)[CH-]OC(=O)C(N)C=O: C; 351.4
[CH2-]C(=O)COC(=O)C(N)C=O: C; 352.1
CC(=O)COC(=O)C([NH-])C=O: N; 368.1

**CC(=O)COC(=O)C(N)CN**

CC(=O)[CH-]OC(=O)C(N)CN: C; 351.8
[CH2-]C(=O)COC(=O)C(N)CN: C; 352.8
CC(=O)COC(=O)[C-](N)CN: C; 359.8
CC(=O)COC(=O)C([NH-])CN: N; 373.5
CC(=O)COC(=O)C(N)C[NH-]: N; 380.4

**CC(=O)COC(=O)C(N)CO**

[CH2-]C(=O)COC(=O)C(N)CO: C; 347.6
CC(=O)[CH-]OC(=O)C(N)CO: C; 348.2
CC(=O)COC(=O)[C-](N)CO: C; 357.2
CC(=O)COC(=O)C(N)C[O-]: O; 358.0
CC(=O)COC(=O)C([NH-])CO: N; 371.6

**CC(=O)COC(=O)C(N)F**

[CH2-]C(=O)COC(=O)C(N)F: C; 353.9
CC(=O)[CH-]OC(=O)C(N)F: C; 355.0
CC(=O)COC(=O)[C-](N)F: C; 365.3

**CC(=O)COC(=O)C(N)N**

CC(=O)[CH-]OC(=O)C(N)N: C; 353.9
[CH2-]C(=O)COC(=O)C(N)N: C; 354.5
CC(=O)COC(=O)[C-](N)N: C; 363.1
CC(=O)COC(=O)C([NH-])N: N; 371.4

**CC(=O)COC(=O)C(N)NC(C)=O**

CC(=O)COC(=O)C(N)[N-]C(C)=O: N; 343.5
CC(=O)[CH-]OC(=O)C(N)NC(C)=O: C; 350.0
[CH2-]C(=O)COC(=O)C(N)NC(C)=O: C; 351.9
CC(=O)COC(=O)[C-](N)NC(C)=O: C; 354.7
CC(=O)COC(=O)C([NH-])NC(C)=O: N; 365.6
[CH2-]C(=O)NC(N)C(=O)OCC(C)=O: C; 370.3

**CC(=O)COC(=O)C(N)O**

CC(=O)[CH-]OC(=O)C(N)O: C; 348.4
[CH2-]C(=O)COC(=O)C(N)O: C; 349.1
CC(=O)COC(=O)C(N)[O-]: O; 352.9
CC(=O)COC(=O)[C-](N)O: C; 363.6
CC(=O)COC(=O)C([NH-])O: N; 368.9

**CC(=O)COC(=O)C(N)S**

CC(=O)COC(=O)C(N)[S-]: S; 333.2
CC(=O)COC(=O)[C-](N)S: C; 352.2
CC(=O)[CH-]OC(=O)C(N)S: C; 352.2

**CC(=O)COC(=O)C(N)[N+](=O)[O-]**

CC(=O)COC(=O)[C-](N)[N+](=O)[O-]: C; 333.9
CC(=O)[CH-]OC(=O)C(N)[N+](=O)[O-]: C; 351.2

**CC(=O)COC(=O)C(N)c1ccccc1**

CC(=O)COC(=O)[C-](N)c1ccccc1: C; 347.5
[CH2-]C(=O)COC(=O)C(N)c1ccccc1: C; 354.3
CC(=O)[CH-]OC(=O)C(N)c1ccccc1: C; 355.7
CC(=O)COC(=O)C([NH-])c1ccccc1: N; 373.9